# Geometry, computed (gas phase, Å, at the energy minimum)

57
C21H33N2P
C -1.4274 -2.1177 -0.0975
H 0.2425 0.9952 0.0452
C 3.0832 1.0779 0.0954
H 4.9564 1.7652 2.0454
H 4.2353 2.8683 -0.0069
C 4.0067 2.3081 2.0741
H -0.3028 -1.4729 2.1997
H 0.5827 -0.7572 -1.1635
H 2.6226 3.1206 0.6238
C -0.9933 -0.6651 1.9547
C 2.6816 0.1928 2.3826
H -3.0605 -1.5294 -3.0451
H -2.4418 1.0272 0.3572
C -1.3814 -3.7309 -1.4695
H -0.6238 -3.8681 -2.2388
C 2.0649 0.3236 0.9889
C 3.0400 1.5504 2.9824
H 1.2168 -1.6881 0.8889
H -5.7516 0.2726 -1.1752
C -1.5787 -0.9223 0.5904
C -2.8508 -0.1419 -1.3846
H 0.9235 2.1419 1.1541
C 1.9248 -1.0676 0.3432
C -4.3656 0.5963 -3.6810
H 2.0147 -0.3630 3.0467
H 4.2213 3.2943 2.4879
H 3.4876 1.4148 3.9685
H 2.1336 2.1433 3.1303
H -2.1193 -4.5285 -1.5376
H -1.1947 -4.1604 0.7373
H -5.0420 1.4790 -0.0846
N 2.6717 1.1546 -1.3023
P -3.7171 1.2948 -2.1143
C -0.7946 -3.4980 -0.0291
H -1.7913 -0.7186 2.7005
H 3.9925 0.4597 0.0988
H -5.9520 2.0118 -1.4985
C 0.7223 1.0775 1.0230
H 2.9000 -1.5631 0.4136
H -1.0784 1.4708 2.0779
H -4.9270 -0.3262 -3.5273
H 2.0238 -0.0875 -2.8446
H 1.8348 1.7210 -1.3844
N 1.5481 -1.0482 -1.0643
H 3.3971 -0.6755 -1.9005
H 3.5966 -0.4041 2.2965
C -2.6653 -1.3635 -2.0528
C 3.4762 2.4385 0.6477
H -3.5509 0.4129 -4.3802
H 0.1427 0.7584 3.0886
C -0.3055 0.6989 2.0951
H -5.0268 1.3383 -4.1276
C -2.3059 0.0544 -0.1046
H 0.2936 -3.5087 0.0073
C 2.4250 -0.1796 -1.8373
C -1.9458 -2.3258 -1.3691
C -5.2688 1.2491 -1.1244
SMILES: CP(C)c1cc(CCC[C@]23CCCC[C@@H]2NCNC3)c2c(c1)CC2

53
C20H31OP
C 2.0080 1.2915 0.7845
P -1.1203 3.7761 -1.5343
C 1.3875 2.6690 -1.0791
H -0.4929 -4.5869 -0.3387
C 0.0756 2.7590 -0.5988
C -2.6623 -2.2175 2.1613
H -2.1554 -0.1179 1.7352
H 2.0256 0.4287 -2.3998
H 2.7565 0.7130 1.3160
H 1.0218 0.7832 3.3140
C 3.8313 0.4050 -1.7010
C 2.3593 1.9374 -0.4010
H -1.2993 1.7864 -2.9759
H 3.6897 -0.4023 -0.9743
H -0.6581 0.8927 2.8451
H -1.4467 -2.5060 -1.2850
C 0.7107 1.3531 1.2827
C -0.0548 -3.6257 -0.0682
H 0.1631 -2.5823 -1.9944
H 1.0285 -3.7570 -0.0210
C -2.0504 -3.4744 1.5508
C 0.3192 -0.9581 2.2924
H 4.8164 0.2878 -2.1478
H -2.8898 3.5442 0.1323
H 1.0767 -1.1636 -0.2219
C -1.1073 2.8498 -3.1254
C 0.3237 0.5634 2.5026
C -2.0327 -1.1155 1.3148
H -2.1393 -4.3565 2.1838
H -2.5079 -1.1090 0.3295
H 1.3459 -1.2972 2.1198
C -0.5860 -3.0986 1.2699
C -2.7175 3.1610 -0.8721
H 1.6646 3.1792 -1.9948
H -2.3520 -2.1138 3.2040
C -0.2418 2.1009 0.5888
C -0.0129 -1.2555 -0.2536
H 3.9426 2.5468 -1.7059
H -3.5114 3.5448 -1.5126
C -0.3786 -2.5044 -1.0525
H 4.4893 1.7912 -0.2061
H -3.7515 -2.2103 2.1382
H -0.1438 2.9712 -3.6174
C -0.5542 -1.5284 1.1655
H -0.4045 -0.3319 -0.6814
H -1.2497 2.1417 0.9814
H 0.0070 -1.4127 3.2372
H -2.5574 -3.6964 0.6073
O 2.9043 0.2855 -2.7641
H -2.7683 2.0710 -0.8581
C 3.7302 1.7525 -0.9900
H -1.8722 3.2658 -3.7810
H 0.0415 -3.4302 2.0990
SMILES: CP(C)c1cc(CCO)cc(CC[C@@]23CCC[C@@H]2CCC3)c1

44
C18H21N4P
H 4.3488 -2.1243 4.3704
C 2.4834 -1.3716 4.0341
C 4.0873 -1.9808 2.3631
H 0.8443 1.1430 1.1135
H -0.9387 -3.5360 -2.8699
C -4.7146 2.7508 -2.4371
C 2.0524 0.4003 -0.4956
P -3.6970 2.8068 -0.9079
H 1.4781 2.2721 -1.3654
H 1.8176 0.9743 -2.5121
C 0.0370 -1.6168 -2.3507
C 3.6671 -1.1204 0.0352
H 5.1510 -1.9787 2.1252
H 2.3128 0.7321 3.6795
C -1.9761 -0.5920 -1.9751
C -2.4715 1.5008 -1.3370
N 3.0452 -0.3998 -0.9002
H -4.9900 1.7254 -2.6829
N 3.9025 -1.4910 3.7218
C 2.3114 -0.2688 1.8049
C 1.9200 -0.1944 3.2563
N -2.1947 -1.8920 -2.3447
C 1.3443 1.2066 -1.5583
C -0.5780 -0.3815 -1.9693
H 0.8329 -0.1602 3.3420
H 2.3694 -1.2065 5.1040
H 1.9265 -2.2842 3.7722
H -5.7048 2.3948 0.3802
C -4.7964 1.8245 0.1867
H 4.4737 -1.7548 -0.3174
N -2.9243 0.2874 -1.6778
H -4.1553 3.1835 -3.2652
C -0.9804 -2.5036 -2.5701
H -0.8216 2.8310 -1.0123
C 3.3500 -1.1019 1.3884
C 1.6636 0.4896 0.8373
H -4.2984 1.6426 1.1380
H 3.7245 -3.0140 2.2449
H -3.1012 -2.3096 -2.4360
C -1.1033 1.8254 -1.2976
H -5.0499 0.8715 -0.2760
H -5.6143 3.3467 -2.2843
H 1.0906 -1.8183 -2.4392
C -0.1238 0.8922 -1.6156
SMILES: CP(C)c1cc(Cc2cc3c(cn2)CNCC3)c2cc[nH]c2n1